Electron affinities of radicals (calculated, gas phase, 298.15 K, ±2 kJ/mol):

radical                     anion                        electron affinity (kJ/mol)
C#CC1=CC=C(OC)[N]1          C#Cc1ccc(OC)[n-]1            198.5
C#Cc1ccc([S])[nH]1          C#Cc1ccc([S-])[nH]1          214.2
C#CC1=CC=C(S)[N]1           C#Cc1ccc(S)[n-]1             235.5
[C]#Cc1ccc(OC)[nH]1         [C-]#Cc1ccc(OC)[nH]1         243.4
C#CC1=CC=C(F)[N]1           C#Cc1ccc(F)[n-]1             243.6
C#Cc1ccc(OC([CH2])=O)[nH]1  C#Cc1ccc(OC([CH2-])=O)[nH]1  244.8
C#CC1=CC=C(OC(C)=O)[N]1     C#Cc1ccc(OC(C)=O)[n-]1       260.7
[C]#Cc1ccc(OC(C)=O)[nH]1    [C-]#Cc1ccc(OC(C)=O)[nH]1    267.0
[C]#Cc1ccc(F)[nH]1          [C-]#Cc1ccc(F)[nH]1          275.0
[C]#Cc1ccc(S)[nH]1          [C-]#Cc1ccc(S)[nH]1          287.3